**Reaction thermochemistry, computed (gas phase, 298.15 K, from a machine-learned potential, ±0.03 eV)**

| reaction | type | reaction enthalpy (eV) |
| --- | --- | --- |
| CC#CCN(C=O)CC(N)=O + O (water) ⇌ CC#CCNCC(N)=O + O=CO (formic acid) | hydrolysis of the C(=O)-N bond | 0.352 |
| CC#CCN(C=O)CN(C)C + ClCl (chlorine) ⇌ CC#CCN(C=O)CN(C)CCl + Cl (hydrogen chloride) | chlorination of a saturated carbon | -1.476 |
| CC#CCN(C=O)CS + [H][H] (hydrogen) ⇌ CC=CCN(C=O)CS | hydrogenation of the C#C bond to C=C | -1.776 |
| CC(=O)CCN(C=O)CBr + N (ammonia) ⇌ CC(=O)CCN(C=O)CN + Br (hydrogen bromide) | exchange of bromine for amino | 0.099 |
| CC(=O)CCN(C=O)CF + O (water) ⇌ CC(O)(O)CCN(C=O)CF | hydration of the carbonyl group | -0.196 |
| CC(=O)CCN(C=O)CO + O (water) ⇌ CC(=O)CCNCO + O=CO (formic acid) | hydrolysis of the C(=O)-N bond | 0.430 |